Computed electron affinities of radicals (gas phase, 298.15 K, machine-learned potential, ±3 kJ/mol):

radical                            anion                               electron affinity (kJ/mol)
C#CCC([NH])Cc1ccccc1               C#CCC([NH-])Cc1ccccc1               123.1
[CH2]C(=O)Nc1ccc2cc(OC(C)=O)oc2c1  [CH2-]C(=O)Nc1ccc2cc(OC(C)=O)oc2c1  193.6
[CH2]C(=O)Oc1cc2ccc(NC(C)=O)cc2o1  [CH2-]C(=O)Oc1cc2ccc(NC(C)=O)cc2o1  254.9
CC(=O)[N]c1ccc2cc(OC(C)=O)oc2c1    CC(=O)[N-]c1ccc2cc(OC(C)=O)oc2c1    255.9
[C]#CCC(N)Cc1ccccc1                [C-]#CCC(N)Cc1ccccc1                308.7